**Binding of pairs of molecules (computed, isolated molecules, best geometry found, against the relaxed molecules far apart, from a machine-learned potential, ±0.4 kJ/mol)**

pair: interaction energy (kJ/mol)
C=C/C=C/N with trimethylamine (CN(C)C): -26
Brc1cccs1 with chloromethane (CCl): -15
O=C/C=C/CBr with thiophene (c1ccsc1): -21
C=C(C)/C=C/N with fluoroform (FC(F)F): -18
acetylene (C#C) with nitromethane (C[N+](=O)[O-]): -13
N=C(O)CCl with bromomethane (CBr): -26
C[C@@H](F)CCO with water (O): -25
FCBr with tetrahydrofuran (C1CCOC1): -23
C=C(C)[C@@H]1CS1 with acetic acid (CC(=O)O): -38
NC(=S)NBr with OC=O: -38
CC[C@@H](F)Br with dimethyl sulfide (CSC): -20
CC(=O)NCP with hydrogen fluoride (F): -53